Proton affinities, computed (isolated molecules, 298.15 K, ±0.02 eV)

**CC#CCC(=N)C#N**

ion formed: atom; proton affinity (eV)
- CC#CCC(=[NH2+])C#N: N; 8.989
- CC#CCC(=N)C#[NH+]: N; 8.062

**CC#CCC(=N)CCl**

- CC#CCC(=[NH2+])CCl: N; 9.722

**CC#CCC(=N)O**

- CC#CCC(=[NH2+])O: N; 9.654
- CC#CCC(=N)[OH2+]: O; 7.746

**CC#CCC(=N)[N+](=O)[O-]**

- CC#CCC(=[NH2+])[N+](=O)[O-]: N; 8.750

**CC(=N)B(O)O**

- CC(=[NH2+])B(O)O: N; 9.687

**CC(=N)C(=O)O**

- CC(=[NH2+])C(=O)O: N; 9.141
- CC(=N)C(O)=[OH+]: O; 8.375